# Calculated proton affinities (gas phase, 298.15 K, ±2 kJ/mol)

## CN(N)C(CC(=O)n1ccnc1)C1CCCC1

| ion formed | atom | proton affinity (kJ/mol) |
| --- | --- | --- |
| CN(N)C(CC(=O)n1cc[nH+]c1)C1CCCC1 | N | 971.3 |
| C[NH+](N)C(CC(=O)n1ccnc1)C1CCCC1 | N | 966.9 |
| CN([NH3+])C(CC(=O)n1ccnc1)C1CCCC1 | N | 948.7 |

## CSc1ccc(C(F)(F)F)nn1

| ion formed | atom | proton affinity (kJ/mol) |
| --- | --- | --- |
| CSc1ccc(C(F)(F)F)n[nH+]1 | N | 897.3 |
| CSc1ccc(C(F)(F)F)[nH+]n1 | N | 894.2 |
| C[SH+]c1ccc(C(F)(F)F)nn1 | S | 775.0 |

## OCCC1COCCC(Br)C1

| ion formed | atom | proton affinity (kJ/mol) |
| --- | --- | --- |
| OCCC1C[OH+]CCC(Br)C1 | O | 891.2 |

## CC(C)(C)c1cccc2cc(C=O)[nH]c12

| ion formed | atom | proton affinity (kJ/mol) |
| --- | --- | --- |
| CC(C)(C)c1cccc2cc(C=[OH+])[nH]c12 | O | 888.0 |

## C#CC(=O)CC=O

| ion formed | atom | proton affinity (kJ/mol) |
| --- | --- | --- |
| C#CC(=[OH+])CC=O | O | 827.5 |

## C#CC1CSCS1

| ion formed | atom | proton affinity (kJ/mol) |
| --- | --- | --- |
| C#CC1C[SH+]CS1 | S | 823.9 |
| C#CC1CSC[SH+]1 | S | 819.3 |

## NC(O)C(=O)OC[N+](=O)[O-]

| ion formed | atom | proton affinity (kJ/mol) |
| --- | --- | --- |
| [NH3+]C(O)C(=O)OC[N+](=O)[O-] | N | 876.8 |
| NC(O)C(=[OH+])OC[N+](=O)[O-] | O | 794.8 |

## O=[N+]([O-])CNCS

| ion formed | atom | proton affinity (kJ/mol) |
| --- | --- | --- |
| O=[N+]([O-])C[NH2+]CS | N | 835.8 |